Computed enthalpies of homolysis (gas phase, 298.15 K, ±0.5 kcal/mol):

FC(F)C[SiH3]

| bond | radicals formed | enthalpy of homolysis (kcal/mol) |
| --- | --- | --- |
| C-F | [F] + F[CH]C[SiH3] | 120.3 |
| C-C | F[CH]F + [CH2][SiH3] | 93.3 |
| C-Si | [CH2]C(F)F + [SiH3] | 88.4 |
| C-H | F[C](F)C[SiH3] + [H] | 100.3 |
| C-H | FC(F)[CH][SiH3] + [H] | 101.3 |
| Si-H | FC(F)C[SiH2] + [H] | 92.8 |

FCC[SiH2]C1CO1

| bond | radicals formed | enthalpy of homolysis (kcal/mol) |
| --- | --- | --- |
| C-F | [F] + [CH2]C[SiH2]C1CO1 | 111.4 |
| C-C | [CH2]F + [CH2][SiH2]C1CO1 | 89.8 |
| C-Si | [CH2]CF + [SiH2]C1CO1 | 89.2 |
| C-Si | FCC[SiH2] + [CH]1CO1 | 90.4 |
| C-H | F[CH]C[SiH2]C1CO1 + [H] | 98.7 |
| C-H | FC[CH][SiH2]C1CO1 + [H] | 98.5 |
| Si-H | FCC[SiH]C1CO1 + [H] | 92.9 |
| C-H | FCC[SiH2][C]1CO1 + [H] | 97.0 |
| C-H | FCC[SiH2]C1[CH]O1 + [H] | 103.7 |

FCC[SiH2]c1ccncc1

| bond | radicals formed | enthalpy of homolysis (kcal/mol) |
| --- | --- | --- |
| C-F | [F] + [CH2]C[SiH2]c1ccncc1 | 110.9 |
| C-C | [CH2]F + [CH2][SiH2]c1ccncc1 | 89.6 |
| C-Si | [CH2]CF + [SiH2]c1ccncc1 | 86.9 |
| C-Si | FCC[SiH2] + [c]1ccncc1 | 98.8 |
| C-H | F[CH]C[SiH2]c1ccncc1 + [H] | 98.1 |
| C-H | FC[CH][SiH2]c1ccncc1 + [H] | 97.7 |
| Si-H | FCC[SiH]c1ccncc1 + [H] | 91.2 |
| C-H | FCC[SiH2]c1[c]cncc1 + [H] | 111.6 |
| C-H | FCC[SiH2]c1c[c]ncc1 + [H] | 107.0 |

FC[SiH2]C1CCC1

| bond | radicals formed | enthalpy of homolysis (kcal/mol) |
| --- | --- | --- |
| C-F | [F] + [CH2][SiH2]C1CCC1 | 104.4 |
| C-Si | [CH2]F + [SiH2]C1CCC1 | 83.4 |
| C-Si | FC[SiH2] + [CH]1CCC1 | 86.5 |
| C-H | F[CH][SiH2]C1CCC1 + [H] | 94.5 |
| Si-H | FC[SiH]C1CCC1 + [H] | 92.5 |
| C-H | FC[SiH2][C]1CCC1 + [H] | 95.0 |
| C-H | FC[SiH2]C1[CH]CC1 + [H] | 97.9 |
| C-H | FC[SiH2]C1C[CH]C1 + [H] | 99.6 |

FC[SiH2]CCc1ccccc1

| bond | radicals formed | enthalpy of homolysis (kcal/mol) |
| --- | --- | --- |
| C-F | [F] + [CH2][SiH2]CCc1ccccc1 | 104.8 |
| C-Si | [CH2]F + [SiH2]CCc1ccccc1 | 85.0 |
| C-Si | FC[SiH2] + [CH2]Cc1ccccc1 | 89.0 |
| C-C | [CH2][SiH2]CF + [CH2]c1ccccc1 | 75.6 |
| C-C | [CH2]C[SiH2]CF + [c]1ccccc1 | 101.1 |
| C-H | F[CH][SiH2]CCc1ccccc1 + [H] | 95.2 |
| Si-H | FC[SiH]CCc1ccccc1 + [H] | 93.0 |
| C-H | FC[SiH2][CH]Cc1ccccc1 + [H] | 97.2 |
| C-H | FC[SiH2]C[CH]c1ccccc1 + [H] | 86.6 |
| C-H | FC[SiH2]CCc1[c]cccc1 + [H] | 112.7 |
| C-H | FC[SiH2]CCc1c[c]ccc1 + [H] | 112.5 |
| C-H | FC[SiH2]CCc1cc[c]cc1 + [H] | 113.0 |

FC[SiH2]Cc1ccncc1

| bond | radicals formed | enthalpy of homolysis (kcal/mol) |
| --- | --- | --- |
| C-F | [F] + [CH2][SiH2]Cc1ccncc1 | 104.6 |
| C-Si | [CH2]F + [SiH2]Cc1ccncc1 | 84.7 |
| C-Si | FC[SiH2] + [CH2]c1ccncc1 | 79.1 |
| C-C | [CH2][SiH2]CF + [c]1ccncc1 | 102.5 |
| C-H | F[CH][SiH2]Cc1ccncc1 + [H] | 95.2 |
| Si-H | FC[SiH]Cc1ccncc1 + [H] | 93.0 |
| C-H | FC[SiH2][CH]c1ccncc1 + [H] | 91.1 |
| C-H | FC[SiH2]Cc1[c]cncc1 + [H] | 113.8 |
| C-H | FC[SiH2]Cc1c[c]ncc1 + [H] | 107.3 |

FC[SiH2]c1ccncc1

| bond | radicals formed | enthalpy of homolysis (kcal/mol) |
| --- | --- | --- |
| C-F | [F] + [CH2][SiH2]c1ccncc1 | 103.9 |
| C-Si | [CH2]F + [SiH2]c1ccncc1 | 81.7 |
| C-Si | FC[SiH2] + [c]1ccncc1 | 98.5 |
| C-H | F[CH][SiH2]c1ccncc1 + [H] | 94.9 |
| Si-H | FC[SiH]c1ccncc1 + [H] | 91.4 |
| C-H | FC[SiH2]c1[c]cncc1 + [H] | 111.9 |
| C-H | FC[SiH2]c1c[c]ncc1 + [H] | 106.9 |

F[SiH2]CCc1ccccc1

| bond | radicals formed | enthalpy of homolysis (kcal/mol) |
| --- | --- | --- |
| F-Si | [F] + [SiH2]CCc1ccccc1 | 155.4 |
| C-Si | F[SiH2] + [CH2]Cc1ccccc1 | 91.3 |
| C-C | [CH2][SiH2]F + [CH2]c1ccccc1 | 74.6 |
| C-C | [CH2]C[SiH2]F + [c]1ccccc1 | 100.5 |
| Si-H | F[SiH]CCc1ccccc1 + [H] | 94.9 |
| C-H | F[SiH2][CH]Cc1ccccc1 + [H] | 98.1 |
| C-H | F[SiH2]C[CH]c1ccccc1 + [H] | 86.0 |
| C-H | F[SiH2]CCc1[c]cccc1 + [H] | 112.4 |
| C-H | F[SiH2]CCc1c[c]ccc1 + [H] | 112.5 |
| C-H | F[SiH2]CCc1cc[c]cc1 + [H] | 112.9 |